# Geometry and vibrations, computed (gas phase, Å, at the energy minimum)

## CC(=O)C/C=C/C(=O)CN(C)C, C9H15NO2

27
C9H15NO2
H 0.09 -1.44 -1.70
C -1.05 -0.85 0.84
H 1.87 -1.97 1.45
O -1.87 2.30 -1.24
C -2.82 3.69 0.44
O -0.74 -3.16 0.70
C -2.03 2.51 -0.06
C 0.58 -1.94 -0.86
H -0.04 0.56 -0.34
C -1.44 1.60 1.00
H 2.82 -2.87 0.26
H -1.77 -1.05 1.62
H -2.21 4.28 1.13
C 2.49 -1.87 0.56
H 3.37 -1.28 0.83
C -0.78 0.39 0.43
H -0.71 2.21 1.55
H 2.07 -0.47 -2.43
H -3.69 3.34 1.00
N 1.76 -1.18 -0.49
H 3.49 -0.42 -1.38
C -0.42 -2.07 0.27
H 2.95 -1.97 -2.07
H 0.82 -2.97 -1.17
C 2.61 -1.01 -1.65
H -2.22 1.34 1.72
H -3.14 4.30 -0.39

Vibrational wavenumbers, cm⁻¹: 21, 34, 40, 64, 88, 102, 129, 142, 211, 251, 262, 278, 304, 348, 383, 409, 440, 465, 530, 544, 621, 644, 784, 826, 868, 889, 910, 964, 1000, 1010, 1040, 1069, 1071, 1122, 1124, 1168, 1186, 1206, 1213, 1283, 1294, 1306, 1318, 1335, 1370, 1393, 1400, 1446, 1451, 1471, 1475, 1486, 1491, 1493, 1504, 1508, 1518, 1697, 1730, 1778, 2947, 2954, 2969, 3016, 3045, 3064, 3076, 3076, 3082, 3115, 3123, 3128, 3163, 3166, 3204
Zero-point energy: 143.9 kcal/mol
Entropy at 298.15 K (vibrations below 60 cm^-1 counted as 60): 503.9 J/(mol K)
Rotational constants (GHz): 1.470, 0.425, 0.370

## C[C@@H]([C@@H]1CC[C@@H]2CNCC[C@@H]2C1)[C@@]1(CF)CCCN1C(=O)O, C17H29FN2O2

51
C17H29FN2O2
H 3.89 0.73 2.55
H 3.44 3.44 1.24
C -0.19 0.03 -0.50
H -2.47 -3.25 -0.59
H -4.40 -0.08 0.97
C -2.45 1.09 -0.49
H 0.91 -1.91 1.32
H -0.70 1.93 0.41
H -2.01 -0.95 -2.44
C -2.20 -1.26 -1.41
C -2.86 -2.66 -1.42
C 2.04 1.86 -1.18
C 1.73 2.12 1.30
H -4.84 -3.54 -1.28
C 2.08 1.14 0.16
H -3.13 1.75 0.06
C -4.38 -2.55 -1.27
O 5.46 -0.23 0.23
C -1.14 0.94 0.27
H -1.32 0.53 1.27
H -0.07 0.45 -1.51
H 3.00 2.96 2.88
C -0.87 -1.33 -0.68
C 3.07 2.62 1.85
H 2.35 1.21 -1.99
H -4.79 -2.01 -2.13
H -0.20 -2.02 -1.21
C -3.16 -0.23 -0.78
H 5.91 -0.79 -0.42
H 1.75 -0.79 -0.60
H 1.03 2.25 -1.37
F 2.89 2.96 -1.16
C 4.23 -0.01 -0.30
H 1.18 1.60 2.09
C 1.21 -0.87 1.45
O 3.89 -0.51 -1.36
C 3.98 1.42 1.70
H -2.61 -3.20 -2.34
H -3.95 -0.02 -1.50
C 1.22 -0.15 0.10
H -2.24 1.59 -1.44
H -1.04 -1.77 0.31
H -3.09 -1.25 1.11
H 5.03 1.68 1.58
H 2.21 -0.88 1.89
N 3.48 0.78 0.48
C -3.85 -0.85 0.43
H 0.53 -0.42 2.16
N -4.78 -1.88 -0.03
H 1.11 2.94 0.94
H -4.91 -2.57 0.69

Vibrational wavenumbers, cm⁻¹: 30, 37, 58, 67, 85, 100, 121, 140, 147, 170, 173, 194, 198, 226, 237, 252, 270, 292, 304, 333, 343, 367, 373, 393, 409, 440, 446, 484, 526, 542, 556, 564, 567, 607, 643, 647, 659, 719, 740, 785, 786, 809, 855, 861, 874, 884, 904, 912, 926, 942, 954, 962, 986, 1004, 1016, 1018, 1028, 1044, 1046, 1055, 1063, 1080, 1088, 1106, 1118, 1129, 1134, 1156, 1161, 1170, 1181, 1185, 1198, 1219, 1230, 1233, 1241, 1251, 1257, 1281, 1284, 1292, 1297, 1302, 1312, 1327, 1336, 1342, 1346, 1357, 1364, 1370, 1377, 1382, 1386, 1392, 1396, 1399, 1407, 1416, 1421, 1424, 1426, 1475, 1483, 1487, 1489, 1491, 1495, 1501, 1506, 1510, 1514, 1516, 1518, 1532, 1532, 1776, 2970, 3001, 3009, 3011, 3012, 3018, 3022, 3025, 3029, 3035, 3044, 3048, 3056, 3062, 3064, 3075, 3076, 3077, 3081, 3090, 3094, 3114, 3123, 3126, 3136, 3144, 3147, 3549, 3809
Zero-point energy: 287.1 kcal/mol
Entropy at 298.15 K (vibrations below 60 cm^-1 counted as 60): 620.3 J/(mol K)
Rotational constants (GHz): 0.627, 0.138, 0.130

## C[C@@H]([C@@H]1CC[C@@H]2CNCC[C@H]2C1)[C@]1(CF)CCCN1C(=O)O, C17H29FN2O2

51
C17H29FN2O2
C -1.30 2.03 1.32
H 2.67 -2.65 -0.18
H -0.86 -2.80 0.35
C -1.06 1.37 -0.05
H -1.00 -0.79 -4.22
H 0.33 -0.76 1.03
H -1.36 -0.64 -0.85
H 2.85 1.46 -1.58
F 2.63 0.57 -3.37
C 1.91 -1.07 -0.78
H -1.04 3.09 1.31
O 2.62 -0.41 -0.05
H 0.70 -0.36 -4.47
H 0.81 -0.81 3.47
C -0.75 -0.82 1.21
C 0.37 1.64 -0.58
O 1.98 -2.43 -0.81
C -0.28 -0.89 3.66
H -0.06 3.44 -1.73
C -1.48 -0.10 0.09
H 0.50 1.38 2.33
C -0.09 -0.46 -3.72
H 0.18 3.73 -0.01
C -1.00 -0.14 2.55
H -2.07 -0.19 2.76
H 1.09 1.36 0.19
H -0.51 -1.98 -2.22
C -0.28 0.85 -2.97
H 1.97 2.38 -2.84
C -0.41 -2.97 2.45
H -2.38 1.99 1.52
H 1.06 -2.18 -3.01
H -2.20 -2.39 1.43
H -2.55 -0.11 0.32
H -0.32 -2.75 4.47
N 0.97 -0.60 -1.62
H -0.72 -4.01 2.54
C 0.79 0.84 -1.86
H 0.67 -2.96 2.25
H -0.48 -0.43 4.62
C 2.11 1.41 -2.38
C 0.34 -1.45 -2.64
N -0.74 -2.27 3.69
H -1.27 0.89 -2.53
H 1.56 3.42 -1.02
C -0.58 1.32 2.47
H -1.75 1.85 -0.75
C -1.12 -2.30 1.29
H -0.17 1.72 -3.61
C 0.53 3.14 -0.86
H -0.81 1.83 3.41

Vibrational wavenumbers, cm⁻¹: 28, 50, 64, 76, 83, 110, 121, 153, 166, 177, 195, 210, 217, 242, 268, 284, 297, 327, 347, 363, 366, 375, 391, 411, 424, 431, 446, 470, 489, 508, 535, 569, 573, 579, 624, 656, 687, 724, 776, 788, 807, 826, 849, 850, 880, 886, 910, 919, 922, 934, 953, 967, 987, 992, 1000, 1019, 1029, 1040, 1052, 1059, 1071, 1080, 1101, 1109, 1117, 1128, 1133, 1148, 1167, 1177, 1180, 1188, 1196, 1204, 1211, 1228, 1234, 1252, 1260, 1275, 1282, 1294, 1299, 1303, 1306, 1321, 1329, 1334, 1344, 1351, 1358, 1359, 1372, 1377, 1384, 1389, 1392, 1404, 1408, 1413, 1418, 1420, 1430, 1468, 1480, 1484, 1488, 1495, 1496, 1500, 1503, 1507, 1510, 1511, 1514, 1534, 1536, 1772, 2924, 2924, 2997, 2998, 3007, 3017, 3020, 3026, 3035, 3036, 3038, 3061, 3068, 3072, 3075, 3080, 3081, 3084, 3086, 3095, 3112, 3120, 3121, 3126, 3144, 3149, 3155, 3536, 3805
Zero-point energy: 287.4 kcal/mol
Entropy at 298.15 K (vibrations below 60 cm^-1 counted as 60): 605.8 J/(mol K)
Rotational constants (GHz): 0.455, 0.232, 0.193